Bond strengths (calculated, isolated molecules, 298.15 K, ±2 kJ/mol)

**COC(=O)CN=CCS(C)(=O)=O**

bond	radicals formed	bond dissociation enthalpy (kJ/mol)
C-S	[CH2]C=NCC(=O)OC + C[S](=O)=O	264.0
C-N	[CH2]C(=O)OC + CS(=O)(=O)CC=[N]	304.7
C-S	COC(=O)CN=CC[S](=O)=O + [CH3]	314.7
C-C	CO[C]=O + [CH2]N=CCS(C)(=O)=O	337.6
C-H	COC(=O)[CH]N=CCS(C)(=O)=O + [H]	362.1
C-O	[CH3] + CS(=O)(=O)CC=NCC([O])=O	375.5
C-H	COC(=O)CN=C[CH]S(C)(=O)=O + [H]	400.1
C-C	[CH]=NCC(=O)OC + [CH2]S(C)(=O)=O	401.0
C-H	COC(=O)CN=[C]CS(C)(=O)=O + [H]	417.9
C-H	[CH2]OC(=O)CN=CCS(C)(=O)=O + [H]	418.4
C-O	C[O] + CS(=O)(=O)CC=NC[C]=O	422.8
C-H	[CH2]S(=O)(=O)CC=NCC(=O)OC + [H]	437.2

**CCC1CN(C(C)=O)CCO1**

bond	radicals formed	bond dissociation enthalpy (kJ/mol)
C-C	CCC1CN([C]=O)CCO1 + [CH3]	361.1
C-C	[CH2]C + CC(=O)N1C[CH]OCC1	374.2
C-N	CCC1C[N]CCO1 + C[C]=O	379.1
C-C	[CH3] + [CH2]C1CN(C(C)=O)CCO1	380.5
C-H	CCC1[CH]N(C(C)=O)CCO1 + [H]	389.3
C-H	CCC1CN(C(C)=O)[CH]CO1 + [H]	389.3
C-H	CC[C]1CN(C(C)=O)CCO1 + [H]	402.6
C-H	CCC1CN(C(C)=O)C[CH]O1 + [H]	406.1
C-H	[CH2]C(=O)N1CCOC(CC)C1 + [H]	414.7
C-H	C[CH]C1CN(C(C)=O)CCO1 + [H]	418.6
C-H	[CH2]CC1CN(C(C)=O)CCO1 + [H]	424.5